# Reaction enthalpies from bond strengths (computed, gas phase, 298.15 K, bond dissociation enthalpies in kcal/mol, ±0.6 kcal/mol)

CSc1cccc(OCC=O)c1 + O -> O=CCO + CSc1cccc(O)c1; broken C-O in CSc1cccc(OCC=O)c1 56.7, O-H in O 118.6; formed C-O in O=CCO 88.3, O-H in CSc1cccc(O)c1 86.9; ΔH 175.3 - 175.2 = 0.1 kcal/mol

CSc1cccc(OCCO)c1 + OO -> O + CSc1cccc(OCC(O)O)c1; broken H-C in CSc1cccc(OCCO)c1 95.7, O-O in OO 50.1; formed H-O in O 118.6, C-O in CSc1cccc(OCC(O)O)c1 98.6; ΔH 145.8 - 217.2 = -71.4 kcal/mol